# Electron affinities of radicals (computed, gas phase, 298.15 K, ±0.03 eV)

radical: anion, electron affinity (eV)
Cc1ccc([CH]C(=O)NCCC#N)cc1: Cc1ccc([CH-]C(=O)NCCC#N)cc1, 1.873
Cc1ccc(CC(=O)NC[CH]C#N)cc1: Cc1ccc(CC(=O)NC[CH-]C#N)cc1, 1.888
Cc1ccc(CC(=O)[N]CCC#N)cc1: Cc1ccc(CC(=O)[N-]CCC#N)cc1, 3.345